# Conformers of CC(=O)OC[C@H](Cl)C(C)(C)C, calculated (isolated molecules, atoms numbered as in the SMILES, hydrogens last, ±0.4 kJ/mol)

conformer	shape	relative energy (kJ/mol)
1	C1-C2-O4-C5 180°; C2-O4-C5-C6 -79°; O4-C5-C6-Cl7 -63°; C5-C6-C8-C9 180°	0.0
2	C1-C2-O4-C5 -178°; C2-O4-C5-C6 177°; O4-C5-C6-Cl7 -66°; C5-C6-C8-C9 -63°	2.7
3	C1-C2-O4-C5 -180°; C2-O4-C5-C6 77°; O4-C5-C6-Cl7 -176°; C5-C6-C8-C9 -69°	3.7
4	C1-C2-O4-C5 178°; C2-O4-C5-C6 -176°; O4-C5-C6-Cl7 67°; C5-C6-C8-C9 -167°	6.1